Computed bond strengths (isolated molecules, 298.15 K, some bonds left out, ±0.5 kcal/mol):

C#CCNC(F)C(=O)O:

bond,radicals formed,bond dissociation enthalpy (kcal/mol)
C-C,[C]#C + [CH2]NC(F)C(=O)O,117.0
C-N,C#C[CH2] + [NH]C(F)C(=O)O,75.1
C-N,C#CC[NH] + O=C(O)[CH]F,84.5
C-F,C#CCN[CH]C(=O)O + fluorine atom ([F]),96.3
C-C,C#CCN[CH]F + O=[C]O,88.6
C-O,C#CCNC(F)[C]=O + hydroxyl radical ([OH]),109.6
C-H,[C]#CCNC(F)C(=O)O + hydrogen atom ([H]),133.6
C-H,C#C[CH]NC(F)C(=O)O + hydrogen atom ([H]),82.7
N-H,C#CC[N]C(F)C(=O)O + hydrogen atom ([H]),101.7
C-H,C#CCN[C](F)C(=O)O + hydrogen atom ([H]),88.6

CC(C)C1CCC1c1ccc([N+](=O)[O-])cc1:

bond,radicals formed,bond dissociation enthalpy (kcal/mol)
C-C,methyl radical ([CH3]) + C[CH]C1CCC1c1ccc([N+](=O)[O-])cc1,88.5
C-C,isopropyl radical (C[CH]C) + O=[N+]([O-])c1ccc(C2[CH]CC2)cc1,90.6
C-C,CC(C)C1[CH]CC1 + O=[N+]([O-])c1cc[c]cc1,106.4
C-H,[CH2]C(C)C1CCC1c1ccc([N+](=O)[O-])cc1 + hydrogen atom ([H]),102.0
C-H,C[C](C)C1CCC1c1ccc([N+](=O)[O-])cc1 + hydrogen atom ([H]),97.1
C-H,CC(C)[C]1CCC1c1ccc([N+](=O)[O-])cc1 + hydrogen atom ([H]),99.1
C-H,CC(C)C1[CH]CC1c1ccc([N+](=O)[O-])cc1 + hydrogen atom ([H]),100.8
C-H,CC(C)C1C[CH]C1c1ccc([N+](=O)[O-])cc1 + hydrogen atom ([H]),100.4
C-H,CC(C)C1CC[C]1c1ccc([N+](=O)[O-])cc1 + hydrogen atom ([H]),86.7
C-H,CC(C)C1CCC1c1[c]cc([N+](=O)[O-])cc1 + hydrogen atom ([H]),112.8
C-H,CC(C)C1CCC1c1c[c]c([N+](=O)[O-])cc1 + hydrogen atom ([H]),115.2
C-N,CC(C)C1CCC1c1cc[c]cc1 + O=[N+][O-],74.5

CC#CCC(=O)C=C(O)c1cccs1:

bond,radicals formed,bond dissociation enthalpy (kcal/mol)
C-C,methyl radical ([CH3]) + [C]#CCC(=O)C=C(O)c1cccs1,126.1
C-C,[C]#CC + [CH2]C(=O)C=C(O)c1cccs1,117.5
C-C,[CH2]C#CC + O=[C]C=C(O)c1cccs1,76.8
C-C,CC#CC[C]=O + [CH]=C(O)c1cccs1,112.3
C-O,CC#CCC(=O)C=[C]c1cccs1 + hydroxyl radical ([OH]),115.3
C-H,[CH2]C#CCC(=O)C=C(O)c1cccs1 + hydrogen atom ([H]),91.0
C-H,CC#C[CH]C(=O)C=C(O)c1cccs1 + hydrogen atom ([H]),82.6
C-H,CC#CCC(=O)[C]=C(O)c1cccs1 + hydrogen atom ([H]),116.6
O-H,CC#CCC(=O)C=C([O])c1cccs1 + hydrogen atom ([H]),95.6
C-H,CC#CCC(=O)C=C(O)c1[c]ccs1 + hydrogen atom ([H]),115.8
C-H,CC#CCC(=O)C=C(O)c1c[c]cs1 + hydrogen atom ([H]),115.8
C-H,CC#CCC(=O)C=C(O)c1cc[c]s1 + hydrogen atom ([H]),117.6

CCc1ccc(P(C)(C)=O)o1:

bond,radicals formed,bond dissociation enthalpy (kcal/mol)
C-C,methyl radical ([CH3]) + [CH2]c1ccc(P(C)(C)=O)o1,74.6
C-C,ethyl radical ([CH2]C) + CP(C)(=O)c1cc[c]o1,111.8
C-P,CCc1cc[c]o1 + C[P](C)=O,104.9
C-P,CCc1ccc([P](C)=O)o1 + methyl radical ([CH3]),85.8
C-H,[CH2]Cc1ccc(P(C)(C)=O)o1 + hydrogen atom ([H]),102.2
C-H,C[CH]c1ccc(P(C)(C)=O)o1 + hydrogen atom ([H]),84.3
C-H,CCc1[c]cc(P(C)(C)=O)o1 + hydrogen atom ([H]),119.8
C-H,CCc1c[c]c(P(C)(C)=O)o1 + hydrogen atom ([H]),120.9
C-H,[CH2]P(C)(=O)c1ccc(CC)o1 + hydrogen atom ([H]),103.1

COC(=O)c1cccc(N)c1S:

bond,radicals formed,bond dissociation enthalpy (kcal/mol)
C-O,methyl radical ([CH3]) + Nc1cccc(C([O])=O)c1S,85.5
C-O,methoxy radical (C[O]) + Nc1cccc([C]=O)c1S,99.3
C-C,CO[C]=O + Nc1ccc[c]c1S,105.9
C-N,COC(=O)c1ccc[c]c1S + amino radical ([NH2]),105.1
C-S,COC(=O)c1[c]c(N)ccc1 + sulfanyl radical ([SH]),88.8
C-H,[CH2]OC(=O)c1cccc(N)c1S + hydrogen atom ([H]),99.3
C-H,COC(=O)c1[c]ccc(N)c1S + hydrogen atom ([H]),113.5
C-H,COC(=O)c1c[c]cc(N)c1S + hydrogen atom ([H]),113.3
C-H,COC(=O)c1cc[c]c(N)c1S + hydrogen atom ([H]),113.0
N-H,COC(=O)c1cccc([NH])c1S + hydrogen atom ([H]),88.6
S-H,COC(=O)c1cccc(N)c1[S] + hydrogen atom ([H]),79.3

CC(=CCCl)c1ccco1:

bond,radicals formed,bond dissociation enthalpy (kcal/mol)
C-C,methyl radical ([CH3]) + ClCC=[C]c1ccco1,95.2
C-C,[CH]=C(C)c1ccco1 + [CH2]Cl,100.1
C-Cl,[CH2]C=C(C)c1ccco1 + chlorine atom ([Cl]),62.8
C-C,C[C]=CCCl + [c]1ccco1,123.3
C-H,[CH2]C(=CCCl)c1ccco1 + hydrogen atom ([H]),89.0
C-H,CC(=[C]CCl)c1ccco1 + hydrogen atom ([H]),110.8
C-H,CC(=C[CH]Cl)c1ccco1 + hydrogen atom ([H]),80.1
C-H,CC(=CCCl)c1[c]cco1 + hydrogen atom ([H]),119.7
C-H,CC(=CCCl)c1c[c]co1 + hydrogen atom ([H]),120.0
C-H,CC(=CCCl)c1cc[c]o1 + hydrogen atom ([H]),119.8

O=C(O)Cc1cc(CF)[nH]n1:

bond,radicals formed,bond dissociation enthalpy (kcal/mol)
C-O,O=[C]Cc1cc(CF)[nH]n1 + hydroxyl radical ([OH]),109.2
C-C,O=[C]O + [CH2]c1cc(CF)[nH]n1,82.2
C-C,[CH2]C(=O)O + FCc1c[c]n[nH]1,104.7
C-C,O=C(O)Cc1c[c][nH]n1 + [CH2]F,110.5
C-F,[CH2]c1cc(CC(=O)O)n[nH]1 + fluorine atom ([F]),98.6
O-H,[O]C(=O)Cc1cc(CF)[nH]n1 + hydrogen atom ([H]),109.4
C-H,O=C(O)[CH]c1cc(CF)[nH]n1 + hydrogen atom ([H]),84.6
C-H,O=C(O)Cc1[c]c(CF)[nH]n1 + hydrogen atom ([H]),121.0
C-H,O=C(O)Cc1cc([CH]F)[nH]n1 + hydrogen atom ([H]),88.6
N-H,O=C(O)CC1=N[N]C(CF)=C1 + hydrogen atom ([H]),106.1

C=C(COC=CN)N(C)C:

bond,radicals formed,bond dissociation enthalpy (kcal/mol)
C-C,C=[C]N(C)C + [CH2]OC=CN,93.2
C-O,[CH2]C(=C)N(C)C + NC=C[O],37.6
C-O,C=C(C[O])N(C)C + [CH]=CN,99.5
C-N,[CH]=COCC(=C)N(C)C + amino radical ([NH2]),102.2
C-N,C=[C]COC=CN + C[N]C,94.5
C-N,C=C(COC=CN)[N]C + methyl radical ([CH3]),70.4
C-H,[CH]=C(COC=CN)N(C)C + hydrogen atom ([H]),112.6
C-H,C=C([CH]OC=CN)N(C)C + hydrogen atom ([H]),86.5
C-H,C=C(CO[C]=CN)N(C)C + hydrogen atom ([H]),111.0
C-H,C=C(COC=[C]N)N(C)C + hydrogen atom ([H]),106.2
N-H,C=C(COC=C[NH])N(C)C + hydrogen atom ([H]),83.2
C-H,[CH2]N(C)C(=C)COC=CN + hydrogen atom ([H]),91.7